**Computed conformers (isolated molecules, atoms numbered as in the SMILES, hydrogens last, from a machine-learned potential, ±0.1 kcal/mol)**

C#CCCC(=O)NC[Si](C)(C)C:

{"conformer": "1", "shape": "C2-C3-C4-C5 -69°; C3-C4-C5-O6 -62°; C4-C5-N7-C8 -176°; C5-N7-C8-Si9 90°; N7-C8-Si9-C10 57°", "relative_energy_kcal_per_mol": 0.00}
{"conformer": "2", "shape": "C2-C3-C4-C5 68°; C3-C4-C5-O6 58°; C4-C5-N7-C8 176°; C5-N7-C8-Si9 -91°; N7-C8-Si9-C10 67°", "relative_energy_kcal_per_mol": 0.03}
{"conformer": "3", "shape": "C2-C3-C4-C5 -68°; C3-C4-C5-O6 -67°; C4-C5-N7-C8 -177°; C5-N7-C8-Si9 -101°; N7-C8-Si9-C10 178°", "relative_energy_kcal_per_mol": 1.33}
{"conformer": "4", "shape": "C2-C3-C4-C5 -74°; C3-C4-C5-O6 -123°; C4-C5-N7-C8 -179°; C5-N7-C8-Si9 -93°; N7-C8-Si9-C10 -62°", "relative_energy_kcal_per_mol": 1.40}
{"conformer": "5", "shape": "C2-C3-C4-C5 -180°; C3-C4-C5-O6 -1°; C4-C5-N7-C8 178°; C5-N7-C8-Si9 -95°; N7-C8-Si9-C10 61°", "relative_energy_kcal_per_mol": 1.40}

C#CCCC(=O)NCc1ccc(C#N)cc1:

{"conformer": "1", "shape": "C2-C3-C4-C5 63°; C3-C4-C5-O6 60°; C4-C5-N7-C8 172°; C5-N7-C8-C9 -90°; N7-C8-C9-C10 -107°", "relative_energy_kcal_per_mol": 0.00}
{"conformer": "2", "shape": "C2-C3-C4-C5 66°; C3-C4-C5-O6 55°; C4-C5-N7-C8 175°; C5-N7-C8-C9 -96°; N7-C8-C9-C10 -123°", "relative_energy_kcal_per_mol": 0.04}
{"conformer": "3", "shape": "C2-C3-C4-C5 179°; C3-C4-C5-O6 -8°; C4-C5-N7-C8 174°; C5-N7-C8-C9 -87°; N7-C8-C9-C10 -101°", "relative_energy_kcal_per_mol": 1.18}
{"conformer": "4", "shape": "C2-C3-C4-C5 -72°; C3-C4-C5-O6 -98°; C4-C5-N7-C8 -174°; C5-N7-C8-C9 -91°; N7-C8-C9-C10 78°", "relative_energy_kcal_per_mol": 1.29}

C#CCCNC(=O)CC(=C)C:

{"conformer": "1", "shape": "C2-C3-C4-N5 -60°; C3-C4-N5-C6 -76°; C4-N5-C6-O7 -7°; N5-C6-C8-C9 -43°; C6-C8-C9-C10 111°", "relative_energy_kcal_per_mol": 0.00}
{"conformer": "2", "shape": "C2-C3-C4-N5 -179°; C3-C4-N5-C6 -77°; C4-N5-C6-O7 -2°; N5-C6-C8-C9 -41°; C6-C8-C9-C10 110°", "relative_energy_kcal_per_mol": 1.43}
{"conformer": "3", "shape": "C2-C3-C4-N5 -61°; C3-C4-N5-C6 -76°; C4-N5-C6-O7 -8°; N5-C6-C8-C9 -108°; C6-C8-C9-C10 -112°", "relative_energy_kcal_per_mol": 1.99}
{"conformer": "4", "shape": "C2-C3-C4-N5 -60°; C3-C4-N5-C6 -79°; C4-N5-C6-O7 -7°; N5-C6-C8-C9 -129°; C6-C8-C9-C10 -120°", "relative_energy_kcal_per_mol": 2.16}

C#CCCNC(=O)CC(F)F:

{"conformer": "1", "shape": "C2-C3-C4-N5 -62°; C3-C4-N5-C6 -80°; C4-N5-C6-O7 -6°; N5-C6-C8-C9 132°; C6-C8-C9-F10 -70°", "relative_energy_kcal_per_mol": 0.00}
{"conformer": "2", "shape": "C2-C3-C4-N5 59°; C3-C4-N5-C6 102°; C4-N5-C6-O7 5°; N5-C6-C8-C9 -126°; C6-C8-C9-F10 -174°", "relative_energy_kcal_per_mol": 0.13}
{"conformer": "3", "shape": "C2-C3-C4-N5 -179°; C3-C4-N5-C6 -77°; C4-N5-C6-O7 1°; N5-C6-C8-C9 128°; C6-C8-C9-F10 173°", "relative_energy_kcal_per_mol": 1.07}
{"conformer": "4", "shape": "C2-C3-C4-N5 -61°; C3-C4-N5-C6 -82°; C4-N5-C6-O7 -8°; N5-C6-C8-C9 -54°; C6-C8-C9-F10 69°", "relative_energy_kcal_per_mol": 1.23}

C#CCCNC(=O)CC1CC1:

{"conformer": "1", "shape": "C2-C3-C4-N5 -60°; C3-C4-N5-C6 -78°; C4-N5-C6-O7 -10°; N5-C6-C8-C9 12°; C6-C8-C9-C10 -81°", "relative_energy_kcal_per_mol": 0.00}
{"conformer": "2", "shape": "C2-C3-C4-N5 -60°; C3-C4-N5-C6 -78°; C4-N5-C6-O7 -11°; N5-C6-C8-C9 -112°; C6-C8-C9-C10 82°", "relative_energy_kcal_per_mol": 0.79}
{"conformer": "3", "shape": "C2-C3-C4-N5 -61°; C3-C4-N5-C6 -78°; C4-N5-C6-O7 -7°; N5-C6-C8-C9 -104°; C6-C8-C9-C10 -39°", "relative_energy_kcal_per_mol": 1.17}
{"conformer": "4", "shape": "C2-C3-C4-N5 -61°; C3-C4-N5-C6 -79°; C4-N5-C6-O7 -9°; N5-C6-C8-C9 129°; C6-C8-C9-C10 -159°", "relative_energy_kcal_per_mol": 1.24}
{"conformer": "5", "shape": "C2-C3-C4-N5 -61°; C3-C4-N5-C6 -81°; C4-N5-C6-O7 -7°; N5-C6-C8-C9 88°; C6-C8-C9-C10 146°", "relative_energy_kcal_per_mol": 1.58}

C#CCCNC(=O)CCC(=O)O:

{"conformer": "1", "shape": "C2-C3-C4-N5 62°; C3-C4-N5-C6 81°; C4-N5-C6-O7 3°; N5-C6-C8-C9 -77°; C6-C8-C9-C10 79°; hydrogen bond N5-H···O11 2.16 Å", "relative_energy_kcal_per_mol": 0.00}
{"conformer": "2", "shape": "C2-C3-C4-N5 59°; C3-C4-N5-C6 84°; C4-N5-C6-O7 4°; N5-C6-C8-C9 157°; C6-C8-C9-C10 83°; hydrogen bond O12-H···O7 1.72 Å", "relative_energy_kcal_per_mol": 0.28}
{"conformer": "3", "shape": "C2-C3-C4-N5 179°; C3-C4-N5-C6 80°; C4-N5-C6-O7 -7°; N5-C6-C8-C9 -138°; C6-C8-C9-C10 67°", "relative_energy_kcal_per_mol": 0.76}
{"conformer": "4", "shape": "C2-C3-C4-N5 -60°; C3-C4-N5-C6 -77°; C4-N5-C6-O7 -10°; N5-C6-C8-C9 170°; C6-C8-C9-C10 179°", "relative_energy_kcal_per_mol": 0.81}
{"conformer": "5", "shape": "C2-C3-C4-N5 -178°; C3-C4-N5-C6 -77°; C4-N5-C6-O7 -1°; N5-C6-C8-C9 179°; C6-C8-C9-C10 180°", "relative_energy_kcal_per_mol": 1.90}